# Deprotonation enthalpies, calculated (gas phase, 298.15 K, ±0.02 eV)

## C#Cc1ncccc1C1CC1

{"ion_formed": "[C-]#Cc1ncccc1C1CC1", "atom": "C", "deprotonation_enthalpy_ev": 15.927}

## CS(=O)(=O)C1NC(=O)C1CF

{"ion_formed": "CS(=O)(=O)C1[N-]C(=O)C1CF", "atom": "N", "deprotonation_enthalpy_ev": 14.580}
{"ion_formed": "CS(=O)(=O)C1NC(=O)[C-]1CF", "atom": "C", "deprotonation_enthalpy_ev": 14.866}
{"ion_formed": "[CH2-]S(=O)(=O)C1NC(=O)C1CF", "atom": "C", "deprotonation_enthalpy_ev": 15.256}
{"ion_formed": "CS(=O)(=O)[C-]1NC(=O)C1CF", "atom": "C", "deprotonation_enthalpy_ev": 15.389}